**Geometry (computed, gas phase, Å, at the energy minimum)**

37
C11H19F3O3Si
F -2.11 -3.45 -0.76
H 1.63 -1.00 0.48
C -1.02 0.90 1.49
Si 0.54 0.12 -1.35
O -2.17 0.50 0.90
C 1.07 -0.06 0.45
C -0.97 -3.55 -1.45
H 0.50 2.57 -1.59
C 2.02 -0.19 -2.43
C -0.75 -1.22 -1.70
C 0.83 -0.10 2.84
H 1.82 1.84 3.01
H 1.23 -1.09 3.06
H -1.00 -1.27 -2.77
O -0.18 -2.48 -1.28
H -1.09 1.99 -1.11
C 1.98 1.06 0.98
C 1.98 0.88 2.52
H 1.56 2.04 0.73
H 2.98 1.01 0.55
H -1.67 -1.04 -1.14
F -1.31 -3.75 -2.73
H -0.55 1.81 -2.78
H 0.23 0.23 3.69
H -4.05 1.02 0.39
C -0.23 1.77 -1.74
H 2.93 0.48 2.87
H 1.77 -0.08 -3.49
O -0.86 2.02 1.91
F -0.32 -4.62 -1.02
H 2.82 0.52 -2.21
H -0.53 -1.16 1.47
C -0.00 -0.21 1.55
C -3.19 1.50 0.85
H -3.43 1.85 1.85
H 2.41 -1.19 -2.28
H -2.86 2.35 0.25
SMILES: COC(=O)[C@@H]1CCC[C@@H]1[Si](C)(C)COC(F)(F)F

40
C14H22F2O2
H -2.09 -2.56 -0.87
H 0.55 1.05 -3.00
H -3.06 1.23 -3.35
C 1.63 1.29 1.69
C 0.21 -1.82 4.60
O -0.78 -0.02 3.00
C 0.17 -0.17 0.21
H 0.68 2.43 -0.66
C -1.39 -1.77 -1.12
C 0.27 -0.50 2.68
O 0.90 -1.44 3.41
C 0.13 0.31 -2.32
H 0.79 1.97 1.90
C 2.39 1.78 0.47
F -1.39 2.13 -3.95
H -2.69 -0.15 -0.59
C 0.95 0.32 -1.02
H 0.40 -2.30 -0.02
H 0.06 -0.96 5.24
H -2.97 -0.82 -2.18
H 1.80 -0.35 -1.16
H -0.96 -1.80 0.97
C -2.19 -0.52 -1.49
H 2.75 2.80 0.63
C 1.51 1.72 -0.77
F -1.84 0.03 -4.36
H 3.27 1.15 0.31
H -0.75 -2.26 4.36
H -0.85 -2.12 -2.01
H 2.27 1.29 2.57
C -1.36 0.63 -2.12
H 0.85 -2.55 5.09
H 2.08 2.04 -1.65
C -1.99 1.02 -3.43
C 1.06 -0.11 1.46
H -1.44 1.52 -1.49
H 1.89 -0.82 1.34
C -0.42 -1.57 0.05
H 0.22 -0.65 -2.83
H -0.65 0.53 0.39
SMILES: COC(=O)[C@@H]1CCC[C@@H]2C[C@@H](C(F)F)CCC[C@H]21

40
C14H22F2O2
O -3.20 0.68 1.99
H -0.60 0.85 -1.03
H -0.83 0.49 1.98
C 2.00 -1.81 -0.87
H -0.47 -0.96 -2.38
O -3.12 1.26 -0.18
H -1.15 2.94 2.02
H -0.47 -1.75 0.55
H -1.92 -1.12 -0.20
H 3.04 0.07 -0.87
C -0.84 -1.13 -0.28
C 0.87 2.60 1.33
H -4.98 0.01 1.14
H 1.19 -2.59 -2.70
H 1.42 -0.04 1.05
C -0.34 0.31 -0.11
C -1.06 1.01 1.05
C -0.46 -1.75 -1.63
H -5.00 0.47 2.87
H -1.24 -2.46 -1.93
H 1.16 3.66 1.37
H 1.91 -2.07 0.19
C 3.32 -2.38 -1.30
H 1.18 2.15 2.28
H 3.58 -2.13 -2.33
H 0.75 -3.50 -1.28
C 1.59 1.90 0.19
H -4.96 1.72 1.60
H 1.35 2.40 -0.76
F 4.33 -1.93 -0.50
F 3.32 -3.73 -1.19
C 0.88 -2.49 -1.66
C -4.63 0.72 1.88
C -0.64 2.48 1.17
H 2.67 1.97 0.32
H -0.96 3.00 0.27
C 2.01 -0.28 -0.98
C -2.55 0.99 0.85
H 1.69 0.03 -1.98
C 1.18 0.43 0.09
SMILES: COC(=O)[C@@H]1CCC[C@@H]2C[C@H](C(F)F)CCC[C@H]21

46
C17H22ClNO4S
C 1.68 3.52 -0.37
C 1.38 0.03 -0.13
S 3.76 5.03 -1.20
H 1.62 3.26 -1.41
O -3.22 -1.53 -1.83
H 1.59 -1.80 -1.32
C 0.09 0.57 0.49
C -4.89 -2.21 0.04
H 0.88 -1.85 1.64
C 1.25 -2.34 0.73
N -0.51 -0.60 -2.16
H -1.24 2.24 0.47
O -0.96 -0.33 0.08
C 2.68 4.41 0.05
H 0.15 2.92 2.59
H -1.33 -2.87 1.35
C 1.03 -1.42 -0.47
C -2.76 -2.15 -0.90
H 4.52 5.77 -0.39
H -1.06 -3.11 -1.67
C 0.77 2.97 0.53
H -1.55 -4.32 0.40
H 2.32 -2.50 0.86
H -0.35 2.00 -1.03
C -1.30 -2.54 -0.77
C 1.84 4.20 2.31
C 0.51 -3.66 0.56
H 1.63 0.59 -1.03
H -1.51 -0.48 -2.35
Cl 3.95 5.83 2.00
C 0.86 3.33 1.87
H -5.36 -2.66 0.90
C 2.74 4.74 1.40
C -0.27 1.99 0.06
H -5.32 -2.59 -0.88
H 0.56 -1.09 -3.64
O -3.51 -2.58 0.12
H 0.71 -4.32 1.41
H 0.13 0.52 1.58
H -4.98 -1.13 0.06
C -0.99 -3.39 0.46
C -0.44 -1.26 -0.84
H 2.22 0.10 0.56
H 1.91 4.48 3.35
H 0.86 -4.18 -0.33
O -0.11 -1.57 -3.15
SMILES: COC(=O)[C@@H]1CCC[C@@H]2C[C@@H](Cc3ccc(Cl)c(S)c3)O[C@@]21NO

46
C17H22ClNO4S
H 1.41 4.53 -2.37
O -0.04 3.15 -0.72
H 0.49 1.11 0.54
H 1.76 3.64 -3.87
H -2.71 -2.66 2.05
C -1.54 0.05 3.69
C -1.60 -1.37 -1.14
H 2.45 -2.06 -0.89
H 2.39 -0.38 1.66
O -0.96 -0.09 -1.32
H -3.38 -2.08 -0.19
H -1.95 -1.71 -2.11
H 2.92 1.60 0.42
C -2.04 0.59 1.41
H -0.92 -2.93 0.25
S -1.04 2.67 2.81
C 2.01 -1.76 0.06
H 3.04 0.72 -1.11
H -0.18 -3.01 -1.36
C 2.51 0.77 -0.15
C -2.43 -0.72 1.16
H 0.09 3.74 -3.24
O 1.41 2.46 -2.28
C -2.40 -1.64 2.21
C -2.81 -1.15 -0.23
H 0.21 -0.97 0.83
H -1.93 -1.96 4.29
H 1.03 0.40 -2.92
H -0.85 2.65 4.13
H 2.11 -2.60 0.76
H 1.31 -2.06 -3.27
C 1.02 1.02 -0.41
C 1.14 3.68 -2.98
H -3.44 -0.40 -0.70
C 0.43 -0.22 -1.10
H -2.06 1.31 0.60
C 0.56 -1.38 -0.12
C -1.58 1.00 2.66
Cl -0.98 0.47 5.28
O 0.57 -1.48 -3.10
C -0.53 -2.34 -0.58
C 0.72 2.32 -1.12
N 1.17 -0.42 -2.34
C 2.74 -0.53 0.63
C -1.96 -1.25 3.47
H 3.81 -0.73 0.69
SMILES: COC(=O)[C@@H]1CCC[C@@H]2C[C@@H](Cc3ccc(Cl)c(S)c3)O[C@]21NO

46
C17H22ClNO4S
H -1.79 2.66 1.29
H -1.11 0.38 3.05
O 0.15 0.23 0.03
C 2.14 -2.45 2.59
H -1.14 2.49 -5.55
C -3.62 2.55 -2.27
H 1.32 -3.17 2.65
C 0.55 -2.51 -0.30
C -0.84 0.79 0.93
C -0.76 -3.15 -2.12
O 2.10 1.80 1.27
H 2.46 -0.39 3.22
C -1.10 2.24 0.56
H 2.28 -1.42 -0.76
C -1.70 2.37 -0.82
H -1.75 0.20 0.79
H 1.20 -1.25 4.12
C -3.08 2.48 -0.99
H -0.76 -2.98 -3.19
S -0.26 2.32 -4.56
C 0.60 -0.62 2.14
H 2.74 1.90 1.97
H 0.19 2.24 -1.82
H -4.69 2.64 -2.41
H 0.24 1.46 2.69
C 1.20 -0.36 0.77
H -0.67 -4.21 -1.91
C -1.41 2.40 -3.24
C 1.64 -1.11 3.13
H 3.59 -1.84 1.13
H -0.08 -1.46 1.98
C 2.65 -2.38 1.15
H 2.85 -3.39 0.78
N 2.40 0.48 0.78
Cl -3.53 2.59 -4.95
O 0.38 -2.44 -1.63
H -1.66 -2.77 -1.66
C 1.71 -1.66 0.15
C -0.30 0.59 2.36
H 2.63 0.65 -0.20
H -0.16 2.78 0.63
C -0.88 2.34 -1.94
H -3.73 2.52 -0.13
O -0.16 -3.17 0.42
H 2.95 -2.84 3.22
C -2.79 2.50 -3.38
SMILES: COC(=O)[C@@H]1CCC[C@H]2C[C@@H](Cc3ccc(Cl)c(S)c3)O[C@@]21NO